**Calculated bonds broken and formed (gas phase, 298.15 K, bond dissociation enthalpies in kcal/mol, ±0.6 kcal/mol)**

O=C(O)C1CCN(CO)C(=O)C1 + N -> NC(=O)O + O=C1CCCCN1CO: ΔH -5.1 kcal/mol
  broken: C-C in O=C(O)C1CCN(CO)C(=O)C1 90.9, N-H in N 107.2
  formed: C-N in NC(=O)O 104.0, C-H in O=C1CCCCN1CO 99.2